Computed bond lengths and angles (isolated molecules, atoms numbered as in the SMILES, hydrogens last)

C=C[C@@H](N/C=C/CN)c1ccc(C)cc1:

bond: length (Å)
C1=C2: 1.331
C2-C3: 1.502
C3-N4: 1.453
N4-C5: 1.396
C5=C6: 1.338
C6-C7: 1.501
C7-N8: 1.461
C3-C9: 1.519
C9:C10: 1.392
C10:C11: 1.389
C11:C12: 1.394
C12-C13: 1.503
C12:C14: 1.394
C14:C15: 1.391
C15:C9: 1.391
C1-H16: 1.082
C1-H17: 1.080
C2-H18: 1.085
C3-H19: 1.099
N4-H20: 1.007
C5-H21: 1.082
C6-H22: 1.082
C7-H23: 1.097
C7-H24: 1.093
N8-H25: 1.010
N8-H26: 1.012
C10-H27: 1.083
C11-H28: 1.083
C13-H29: 1.091
C13-H30: 1.089
C13-H31: 1.089
C14-H32: 1.083
C15-H33: 1.081

angle: value (degrees)
C1-C2-C3: 123.7
C2-C3-N4: 108.7
C2-C3-C9: 109.5
N4-C3-C9: 112.0
C3-N4-C5: 118.9
N4-C5-C6: 126.5
C5-C6-C7: 123.3
C6-C7-N8: 112.4
C3-C9-C10: 119.5
C3-C9-C15: 121.7
C10-C9-C15: 118.7
C9-C10-C11: 120.7
C10-C11-C12: 120.9
C11-C12-C13: 121.0

C=C[C@@H](N/C=C\CN)c1ccc(C)cc1:

bond: length (Å)
C1=C2: 1.331
C2-C3: 1.504
C3-N4: 1.459
N4-C5: 1.385
C5=C6: 1.343
C6-C7: 1.501
C7-N8: 1.472
C3-C9: 1.512
C9:C10: 1.391
C10:C11: 1.391
C11:C12: 1.393
C12-C13: 1.503
C12:C14: 1.395
C14:C15: 1.389
C15:C9: 1.395
C1-H16: 1.080
C1-H17: 1.083
C2-H18: 1.085
C3-H19: 1.099
N4-H20: 1.015
C5-H21: 1.083
C6-H22: 1.080
C7-H23: 1.093
C7-H24: 1.094
N8-H25: 1.011
N8-H26: 1.012
C10-H27: 1.083
C11-H28: 1.083
C13-H29: 1.089
C13-H30: 1.091
C13-H31: 1.088
C14-H32: 1.083
C15-H33: 1.082

angle: value (degrees)
C1-C2-C3: 123.9
C2-C3-N4: 110.1
C2-C3-C9: 110.2
N4-C3-C9: 109.2
C3-N4-C5: 117.9
N4-C5-C6: 124.8
C5-C6-C7: 123.5
C6-C7-N8: 111.3
C3-C9-C10: 120.5
C3-C9-C15: 120.9
C10-C9-C15: 118.6
C9-C10-C11: 120.7
C10-C11-C12: 121.0
C11-C12-C13: 121.1

CC(=O)O[C@@H](CC(F)F)C(=O)O:

bond: length (Å)
C1-C2: 1.495
C2=O3: 1.200
C2-O4: 1.359
O4-C5: 1.420
C5-C6: 1.518
C6-C7: 1.506
C7-F8: 1.357
C7-F9: 1.361
C5-C10: 1.518
C10=O11: 1.198
C10-O12: 1.343
C1-H13: 1.087
C1-H14: 1.084
C1-H15: 1.088
C5-H16: 1.089
C6-H17: 1.090
C6-H18: 1.089
C7-H19: 1.087
O12-H20: 0.966

angle: value (degrees)
C1-C2-O3: 126.6
C1-C2-O4: 110.9
O3-C2-O4: 122.5
C2-O4-C5: 114.3
O4-C5-C6: 107.1
O4-C5-C10: 109.8
C6-C5-C10: 110.0
C5-C6-C7: 111.8
C6-C7-F8: 109.3
C6-C7-F9: 109.9
F8-C7-F9: 107.2
C5-C10-O11: 125.3
C5-C10-O12: 110.4
O11-C10-O12: 124.3

N#C[C@@H](F)NC(=O)c1ccccc1:

bond: length (Å)
N1#C2: 1.155
C2-C3: 1.475
C3-F4: 1.382
C3-N5: 1.410
N5-C6: 1.385
C6=O7: 1.212
C6-C8: 1.489
C8:C9: 1.394
C9:C10: 1.387
C10:C11: 1.392
C11:C12: 1.390
C12:C13: 1.390
C13:C8: 1.395
C3-H14: 1.087
N5-H15: 1.005
C9-H16: 1.080
C10-H17: 1.080
C11-H18: 1.081
C12-H19: 1.080
C13-H20: 1.082

angle: value (degrees)
N1-C2-C3: 178.8
C2-C3-F4: 107.4
C2-C3-N5: 110.3
F4-C3-N5: 111.8
C3-N5-C6: 119.4
N5-C6-O7: 121.3
N5-C6-C8: 115.6
O7-C6-C8: 123.1
C6-C8-C9: 117.2
C6-C8-C13: 122.9
C9-C8-C13: 119.9
C8-C9-C10: 120.0
C9-C10-C11: 120.1
C10-C11-C12: 120.1

NC(=O)C[C@@H]([C@@H]1CC[C@H]2CCN[C@@H]2O1)N1CCCCC1:

bond: length (Å)
N1-C2: 1.354
C2=O3: 1.219
C2-C4: 1.519
C4-C5: 1.537
C5-C6: 1.535
C6-C7: 1.533
C7-C8: 1.535
C8-C9: 1.513
C9-C10: 1.519
C10-C11: 1.540
C11-N12: 1.483
N12-C13: 1.438
C13-O14: 1.411
C5-N15: 1.469
N15-C16: 1.465
C16-C17: 1.521
C17-C18: 1.524
C18-C19: 1.523
C19-C20: 1.521
O14-C6: 1.426
C20-N15: 1.460
C13-C9: 1.513
N1-H21: 1.012
N1-H22: 1.003
C4-H23: 1.092
C4-H24: 1.085
C5-H25: 1.094
C6-H26: 1.102
C7-H27: 1.089
C7-H28: 1.094
C8-H29: 1.091
C8-H30: 1.094
C9-H31: 1.095
C10-H32: 1.092
C10-H33: 1.088
C11-H34: 1.089
C11-H35: 1.090
N12-H36: 1.008
C13-H37: 1.106
C16-H38: 1.091
C16-H39: 1.095
C17-H40: 1.091
C17-H41: 1.094
C18-H42: 1.094
C18-H43: 1.091
C19-H44: 1.091
C19-H45: 1.093
C20-H46: 1.091
C20-H47: 1.099

angle: value (degrees)
N1-C2-O3: 123.4
N1-C2-C4: 114.9
O3-C2-C4: 121.7
C2-C4-C5: 114.4
C4-C5-C6: 110.1
C4-C5-N15: 109.7
C6-C5-N15: 115.3
C5-C6-C7: 112.6
C5-C6-O14: 107.0
C7-C6-O14: 110.9
C6-C7-C8: 112.7
C7-C8-C9: 107.8
C8-C9-C10: 122.5
C8-C9-C13: 108.6

NC(=O)C[C@@H]([C@H]1CC[C@@H]2CCN[C@H]2O1)N1CCCCC1:

bond: length (Å)
N1-C2: 1.362
C2=O3: 1.219
C2-C4: 1.513
C4-C5: 1.540
C5-C6: 1.538
C6-C7: 1.531
C7-C8: 1.532
C8-C9: 1.513
C9-C10: 1.519
C10-C11: 1.542
C11-N12: 1.485
N12-C13: 1.440
C13-O14: 1.408
C5-N15: 1.462
N15-C16: 1.456
C16-C17: 1.521
C17-C18: 1.524
C18-C19: 1.524
C19-C20: 1.521
O14-C6: 1.436
C20-N15: 1.458
C13-C9: 1.514
N1-H21: 1.007
N1-H22: 1.005
C4-H23: 1.087
C4-H24: 1.090
C5-H25: 1.092
C6-H26: 1.097
C7-H27: 1.092
C7-H28: 1.091
C8-H29: 1.094
C8-H30: 1.090
C9-H31: 1.096
C10-H32: 1.088
C10-H33: 1.092
C11-H34: 1.090
C11-H35: 1.090
N12-H36: 1.008
C13-H37: 1.106
C16-H38: 1.091
C16-H39: 1.103
C17-H40: 1.092
C17-H41: 1.091
C18-H42: 1.094
C18-H43: 1.090
C19-H44: 1.092
C19-H45: 1.091
C20-H46: 1.103
C20-H47: 1.090

angle: value (degrees)
N1-C2-O3: 122.7
N1-C2-C4: 115.6
O3-C2-C4: 121.7
C2-C4-C5: 111.9
C4-C5-C6: 112.6
C4-C5-N15: 114.0
C6-C5-N15: 110.0
C5-C6-C7: 112.0
C5-C6-O14: 108.9
C7-C6-O14: 112.0
C6-C7-C8: 112.5
C7-C8-C9: 107.1
C8-C9-C10: 122.3
C8-C9-C13: 109.1